## Isomers of C17H28N2OS, calculated (gas phase, 298.15 K, from a machine-learned potential, ±0.9 kcal/mol)

{"isomer": "CCn1c(O)cnc1[C@@H](S)C[C@@H]1CCC[C@H]2CCC[C@@H]2C1", "enthalpy_above_the_lowest_of_these_kcal_per_mol": 0.0}
{"isomer": "C[C@@H](N)CO[C@@]1(C(C)(C)C)CCC[C@H]1Sc1ccccn1", "enthalpy_above_the_lowest_of_these_kcal_per_mol": 8.5}
{"isomer": "CN([C@@H]1CCCc2ncsc2CC1)[C@@H]1CCC[C@@H]1CCO", "enthalpy_above_the_lowest_of_these_kcal_per_mol": 11.8}
{"isomer": "CCO[C@@H]1C[C@H]2[C@@H]1CCN[C@H]2[C@H](C#N)CC[C@@H]1CCCS1", "enthalpy_above_the_lowest_of_these_kcal_per_mol": 28.0}
{"isomer": "CC[C@@H]([C@@H]1CCC[C@H]2C[C@H]21)[C@@H]1CCS[C@@H]1NC(=O)[C@H]1CN1", "enthalpy_above_the_lowest_of_these_kcal_per_mol": 30.7}
{"isomer": "C[C@@]12CCSC[C@]13[C@@H](C(=O)[C@H]1CCCCN1)CCN[C@@H]3C2", "enthalpy_above_the_lowest_of_these_kcal_per_mol": 30.9}